Computed tautomers (gas phase, 298.15 K, from a machine-learned potential, ±0.4 kcal/mol)

{"tautomer_a": "CC(C)(C)CC(O)C=O", "tautomer_b": "CC(C)(C)CC(=O)CO", "delta_h_a_to_b_kcal_per_mol": -4.9, "delta_g_a_to_b_kcal_per_mol": -4.9, "b_at_equilibrium": ">99"}
{"tautomer_a": "CC(C)(C)CC(O)=CO", "tautomer_b": "CC(C)(C)CC(=O)CO", "delta_h_a_to_b_kcal_per_mol": -10.1, "delta_g_a_to_b_kcal_per_mol": -9.9, "b_at_equilibrium": ">99"}
{"tautomer_a": "CC(C)(C)C=C(O)CO", "tautomer_b": "CC(C)(C)CC(=O)CO", "delta_h_a_to_b_kcal_per_mol": -12.9, "delta_g_a_to_b_kcal_per_mol": -12.7, "b_at_equilibrium": ">99"}